Isomers, computed (isolated molecules, 298.15 K):

C19H26N2OS (±0.3 kcal/mol):

| isomer | enthalpy above the lowest of these (kcal/mol) |
| --- | --- |
| O=C(N[C@H]1CC[C@H]2SCC[C@@H]2C1)c1nccc2c1CCCCC2 | 0.0 |
| O=C(N[C@H]1CC[C@@H]2SCC[C@@H]2C1)c1nccc2c1CCCCC2 | 0.2 |
| O=C(N[C@H]1CC[C@H]2SCC[C@H]2C1)c1nccc2c1CCCCC2 | 1.2 |
| O=C(N[C@H]1CC[C@@H]2SCC[C@H]2C1)c1nccc2c1CCCCC2 | 1.6 |

C12H15N5O4S2 (±0.3 kcal/mol):

| isomer | enthalpy above the lowest of these (kcal/mol) |
| --- | --- |
| Cc1ccnc([C@H](CCO)S(=O)(=O)Nc2ncns2)c1/C=N/O | 0.0 |
| Cc1ccnc([C@H](CCO)S(=O)(=O)Nc2ncns2)c1/C=N\O | 1.3 |

C13H16N2O3 (±0.8 kcal/mol):

| isomer | enthalpy above the lowest of these (kcal/mol) |
| --- | --- |
| C=C(C)C/C(=N\Cc1ccc([N+](=O)[O-])cc1)OC | 0.0 |
| C=CCC/C(=N\Cc1ccc([N+](=O)[O-])cc1)OC | 3.3 |
| C=CCC/N=C(\Cc1ccc([N+](=O)[O-])cc1)OC | 3.4 |
| CO/C(Cc1ccc([N+](=O)[O-])cc1)=N/CC1CC1 | 9.1 |